Distorted molecules: calculated positions (pm) and forces (nN, ±0.014); atoms in the order of the SMILES, hydrogens last

FCC(=S)OC(F)(F)F:

Energy above the relaxed shape: 45 zJ

atom x y z Fx Fy Fz
F1 113.8 193.9 -82.6 -0.002 -0.014 0.006
C2 162.3 68.6 -54.2 0.010 -0.011 -0.027
C3 50.8 -30.4 -30.7 0.225 -0.191 -0.170
S4 63.4 -186.8 -66.3 -0.034 0.106 0.037
O5 -52.3 34.3 30.0 -0.969 -0.473 -0.207
C6 -166.9 -32.6 66.2 -1.515 -1.304 -2.595
F7 -233.4 -92.5 -48.1 2.651 2.458 4.702
F8 -246.6 58.0 119.2 0.108 -0.781 -0.813
F9 -143.1 -126.1 156.4 -0.446 0.190 -0.970
H10 222.6 74.6 36.6 -0.004 0.010 0.000
H11 223.3 33.7 -137.0 -0.023 0.012 0.037

Bond to hydrogen, length, relaxed length, force on H away from its neighbour:
C2–H10 109.2 109.2 -0.002
C2–H11 108.6 108.6 -0.045

C=C(CO/C=C/c1cccs1)CC(=O)O:

Energy above the relaxed shape: 415 zJ

atom x y z Fx Fy Fz
C1 -101.9 276.4 -262.0 4.588 -15.202 6.636
C2 -66.1 244.5 -131.2 -1.101 -3.345 -5.793
C3 -26.1 100.0 -94.3 0.450 0.999 -2.967
O4 -108.0 53.2 10.0 -1.605 7.480 -1.681
C5 -91.8 -63.3 53.0 5.088 -10.470 -0.173
C6 5.9 -156.5 4.9 -4.456 4.980 2.303
C7 23.6 -283.8 60.9 -4.732 -1.447 4.483
C8 113.5 -377.1 37.6 7.542 3.747 -8.454
C9 112.8 -491.5 103.3 0.435 -10.210 3.535
C10 2.9 -501.9 186.0 2.143 -5.725 2.576
S11 -80.6 -364.4 188.3 -2.926 6.287 -1.201
C12 -72.0 338.0 -22.9 2.258 3.007 2.172
C13 72.2 368.7 41.7 -4.965 -4.158 -3.878
O14 170.4 308.6 8.8 1.196 0.761 0.467
O15 57.4 452.7 138.5 -2.479 1.826 0.601
H16 -115.7 365.1 -284.0 -2.589 13.431 -3.577
H17 -91.8 200.1 -341.9 -0.474 0.984 1.130
H18 80.9 101.0 -66.8 -0.740 -0.361 0.288
H19 -39.9 32.8 -183.4 0.248 0.911 1.173
H20 -163.5 -93.4 128.3 0.080 0.002 0.141
H21 78.4 -127.4 -67.6 0.443 0.356 -0.678
H22 191.7 -359.0 -44.4 -1.752 -0.259 2.078
H23 180.7 -583.2 89.9 -1.514 3.026 0.068
H24 -27.3 -586.2 258.8 1.115 2.383 -2.388
H25 -114.9 432.6 -54.8 0.009 0.264 0.057
H26 -136.6 299.0 54.6 0.041 0.007 0.789
H27 139.0 456.5 181.3 3.698 0.726 2.292

Bond to hydrogen, length, relaxed length, force on H away from its neighbour:
C1–H16 92.4 108.1 14.128
C1–H17 110.9 108.2 -1.534
C3–H18 110.5 109.3 -0.648
C3–H19 112.5 109.2 -1.504
C5–H20 108.2 108.1 0.045
C6–H21 106.6 108.1 0.860
C8–H22 114.7 108.0 -2.720
C9–H23 114.9 107.8 -3.318
C10–H24 115.4 107.6 -3.539
C12–H25 108.7 109.0 0.210
C12–H26 108.2 109.1 0.538
O15–H27 92.2 96.6 4.366

CC(=O)NCC(=O)O/N=C\c1ccc(C#N)cc1:

Energy above the relaxed shape: 116 zJ

atom x y z Fx Fy Fz
C1 36.7 614.3 -99.8 1.723 0.949 -1.902
C2 83.7 473.4 -120.3 2.199 -0.488 -2.162
O3 178.5 445.0 -195.8 -1.992 0.461 1.774
N4 16.4 378.5 -51.7 -0.959 0.972 0.634
C5 51.6 242.5 -64.9 2.356 -3.143 -0.807
C6 -40.5 155.9 18.7 2.177 2.281 -2.095
O7 -128.1 202.4 82.1 -2.945 1.161 2.140
O8 -23.7 24.9 21.7 -0.166 -2.892 0.536
N9 84.9 -23.6 -52.5 -0.161 7.496 -0.626
C10 95.5 -145.0 -51.6 3.460 -7.660 -2.088
C11 23.7 -255.5 8.9 -3.570 0.230 4.127
C12 -87.8 -240.8 104.7 4.194 -2.012 -4.065
C13 -147.1 -353.7 156.2 -1.342 2.349 1.530
C14 -97.6 -477.7 126.8 0.515 -3.033 -0.762
C15 -162.3 -595.0 184.0 0.031 0.391 -0.324
N16 -219.1 -686.2 227.9 0.435 0.435 -0.185
C17 11.3 -494.2 38.0 -2.526 -1.236 2.456
C18 69.7 -384.5 -14.4 2.802 1.400 -3.273
H19 26.7 663.2 -202.0 0.022 -0.898 2.327
H20 -53.8 615.0 -43.7 -1.245 0.521 0.411
H21 115.3 667.1 -42.6 -0.695 -0.238 -0.593
H22 -66.3 402.5 2.2 0.685 -0.416 -0.295
H23 157.6 220.1 -31.7 -1.664 0.697 -0.602
H24 49.0 207.0 -170.9 0.006 0.526 1.175
H25 185.1 -179.3 -115.1 -2.125 0.911 1.545
H26 -117.7 -144.6 128.8 -1.174 2.294 0.712
H27 -232.1 -338.0 224.0 0.737 -0.676 -0.492
H28 43.4 -593.6 16.1 0.469 -0.568 -0.216
H29 155.3 -397.5 -85.1 -1.247 0.186 1.119

Bond to hydrogen, length, relaxed length, force on H away from its neighbour:
C1–H19 113.7 108.5 -2.479
C1–H20 106.5 108.7 1.278
C1–H21 110.6 108.9 -0.914
N4–H22 101.6 100.4 -0.812
C5–H23 113.3 108.9 -1.871
C5–H24 111.8 109.1 -1.281
C10–H25 115.1 108.3 -2.779
C12–H26 103.6 107.5 2.635
C13–H27 109.9 108.0 -0.971
C17–H28 106.7 107.9 0.714
C18–H29 111.8 108.1 -1.684

C=CCC(=O)CCC(=O)[N+](=O)[O-]:

Energy above the relaxed shape: 159 zJ

atom x y z Fx Fy Fz
C1 -176.2 127.8 292.2 0.033 0.019 -0.011
C2 -204.8 103.7 164.4 -0.015 -0.027 -0.012
C3 -127.0 159.7 48.7 0.010 0.028 0.043
C4 -59.5 46.5 -26.0 -0.041 -0.043 -0.100
O5 -110.0 -5.2 -123.2 0.027 0.026 0.089
C6 72.2 -3.0 29.7 0.036 -0.029 0.012
C7 123.4 -122.6 -48.0 0.012 -0.019 -0.013
C8 160.4 -82.0 -187.1 -0.045 0.941 -0.502
O9 184.6 25.6 -229.5 0.018 0.319 0.253
N10 174.5 -201.9 -285.4 -0.970 20.841 -8.861
O11 178.8 -299.5 -240.2 0.949 -23.477 11.113
O12 182.1 -175.8 -403.2 0.049 1.452 -2.118
H13 -94.2 192.8 320.1 -0.007 -0.008 0.003
H14 -234.6 84.4 372.0 -0.018 -0.004 0.005
H15 -287.7 38.6 139.0 0.009 0.011 -0.003
H16 -193.3 210.3 -21.3 -0.003 -0.004 -0.007
H17 -52.1 230.1 85.4 -0.010 -0.008 -0.013
H18 57.8 -28.3 134.8 -0.014 0.002 0.034
H19 143.7 79.6 26.8 -0.012 -0.020 -0.025
H20 49.2 -202.0 -53.4 -0.035 0.003 0.042
H21 212.3 -165.7 -1.9 0.027 -0.002 0.069

Bond to hydrogen, length, relaxed length, force on H away from its neighbour:
C1–H13 108.3 108.3 -0.009
C1–H14 108.0 108.0 0.015
C2–H15 108.4 108.4 -0.013
C3–H16 108.9 108.9 0.004
C3–H17 109.1 109.1 -0.016
C6–H18 109.1 109.1 0.034
C6–H19 109.3 109.3 -0.022
C7–H20 108.8 108.8 0.020
C7–H21 109.0 109.0 0.052

CC(=O)CCC(=O)/C=C(/O)F:

Energy above the relaxed shape: 101 zJ

atom x y z Fx Fy Fz
C1 -31.1 326.9 -64.5 0.001 -0.016 0.027
C2 44.4 203.0 -25.4 -0.038 -0.008 -0.041
O3 103.1 193.3 80.1 0.027 0.012 0.027
C4 45.3 89.6 -126.3 0.054 0.034 0.007
C5 57.9 -45.2 -58.3 -0.002 0.003 0.014
C6 -64.8 -73.8 25.7 0.008 -0.064 0.052
O7 -158.4 4.4 27.4 -0.053 0.059 -0.020
C8 -73.4 -195.8 106.6 0.016 0.149 -0.118
C9 18.0 -293.0 116.6 -0.494 0.052 0.268
O10 11.8 -403.4 190.7 -6.677 -0.401 4.334
F11 132.0 -293.2 50.9 0.052 -0.083 0.016
H12 -2.5 358.8 -164.8 -0.008 0.005 -0.009
H13 -12.8 406.3 7.1 -0.001 0.000 -0.009
H14 -137.4 302.6 -66.8 0.017 0.003 -0.003
H15 -44.6 94.7 -187.4 -0.026 -0.005 -0.014
H16 130.8 106.4 -192.4 -0.020 -0.015 0.019
H17 145.6 -46.9 6.4 -0.001 0.003 0.002
H18 70.5 -125.5 -130.9 0.013 -0.015 -0.023
H19 -164.0 -206.1 164.5 0.002 0.011 -0.004
H20 -86.8 -403.0 250.7 7.129 0.274 -4.526

Bond to hydrogen, length, relaxed length, force on H away from its neighbour:
C1–H12 109.1 109.1 0.008
C1–H13 108.5 108.5 -0.006
C1–H14 109.1 109.1 -0.017
C4–H15 108.8 108.8 0.029
C4–H16 109.4 109.4 -0.029
C5–H17 109.0 109.0 0.000
C5–H18 109.0 109.0 0.028
C8–H19 108.0 108.0 -0.005
O10–H20 115.4 96.1 -8.442

O=C(/C=C/[N+](=O)[O-])Cc1ccccc1:

Energy above the relaxed shape: 75 zJ

atom x y z Fx Fy Fz
O1 273.3 -49.9 -90.3 -0.027 0.008 0.001
C2 152.7 -48.7 -101.7 -0.080 -0.010 -0.021
C3 80.9 69.5 -158.8 0.311 -0.072 0.064
C4 150.3 173.7 -202.8 -1.648 0.185 -0.221
N5 72.8 289.0 -261.2 16.643 1.100 0.956
O6 -39.2 287.3 -270.3 -11.938 0.190 -1.127
O7 155.2 381.3 -295.2 -3.044 -1.693 0.494
C8 65.0 -163.6 -57.5 0.018 -0.018 0.018
C9 -23.7 -119.2 56.2 -0.001 0.003 0.039
C10 33.6 -83.5 178.4 0.066 -0.039 -0.043
C11 -46.0 -40.2 283.6 0.013 0.020 0.045
C12 -184.0 -31.7 267.8 -0.044 -0.005 -0.006
C13 -241.8 -66.7 146.4 0.014 0.007 -0.006
C14 -161.8 -110.0 41.1 -0.026 -0.004 -0.016
H15 -27.0 69.8 -164.7 -0.053 -0.034 0.006
H16 257.6 183.6 -200.5 -0.169 0.364 -0.181
H17 3.6 -195.7 -141.8 0.007 -0.005 -0.006
H18 130.1 -245.6 -27.9 -0.009 -0.007 -0.002
H19 141.0 -90.0 190.7 -0.035 0.010 -0.004
H20 -0.4 -13.1 377.8 -0.007 -0.002 -0.005
H21 -245.9 1.9 349.7 -0.002 0.005 0.004
H22 -348.9 -60.4 133.5 0.004 -0.001 0.002
H23 -207.3 -137.5 -53.3 0.010 -0.003 0.013

Bond to hydrogen, length, relaxed length, force on H away from its neighbour:
C3–H15 108.1 108.1 0.052
C4–H16 107.8 107.8 -0.139
C8–H17 109.1 109.1 0.002
C8–H18 108.8 108.8 -0.001
C10–H19 108.3 108.3 -0.036
C11–H20 108.1 108.1 -0.008
C12–H21 108.0 108.0 0.006
C13–H22 108.1 108.1 -0.004
C14–H23 108.3 108.3 -0.015

Cc1ccc(N2C=CC=CC2)cc1:

Energy above the relaxed shape: 1540 zJ

atom x y z Fx Fy Fz
C1 -202.0 -122.5 -363.4 -11.246 17.422 1.533
C2 -130.5 -71.7 -252.4 -0.742 -1.908 4.551
C3 -108.8 -170.1 -160.7 7.595 -4.344 6.921
C4 -25.2 -149.0 -33.3 -6.868 15.748 -12.966
C5 -4.3 -3.5 -5.4 -2.159 -3.123 -2.057
N6 50.4 26.0 119.4 2.893 -2.447 -1.241
C7 162.7 -66.1 159.9 -2.935 13.060 13.388
C8 223.5 -28.3 300.7 -0.758 -7.174 -13.090
C9 163.7 89.1 363.4 23.607 -23.730 19.953
C10 90.4 157.0 310.8 -21.630 24.674 -13.409
C11 50.8 164.3 166.2 7.394 -1.393 -0.901
C12 -51.3 104.3 -102.5 -4.691 -28.667 2.640
C13 -116.6 59.8 -209.7 -0.101 1.307 -4.075
H14 -317.0 -115.3 -354.1 2.503 -1.294 0.736
H15 -177.2 -192.9 -413.1 5.463 -15.899 -7.748
H16 -201.0 -51.6 -448.6 0.624 0.975 0.393
H17 -114.9 -282.8 -179.8 -0.863 2.932 -0.418
H18 -5.0 -218.2 27.1 2.521 -8.663 7.722
H19 194.9 -134.5 96.6 1.939 -4.927 -4.366
H20 312.6 -106.3 298.0 -2.443 3.769 2.665
H21 193.1 84.4 478.9 -1.342 1.553 -3.903
H22 57.7 248.6 365.3 -0.371 -1.228 -0.447
H23 137.1 228.3 108.8 -2.773 -1.826 1.646
H24 -38.8 215.7 151.8 -2.603 0.466 -0.530
H25 -21.7 183.0 -87.7 7.643 24.079 4.252
H26 -143.3 137.4 -277.5 -0.654 0.638 -1.250

Bond to hydrogen, length, relaxed length, force on H away from its neighbour:
C1–H14 115.6 109.1 -2.511
C1–H15 89.7 108.8 18.287
C1–H16 110.8 108.8 0.327
C3–H17 114.5 108.3 -2.771
C4–H18 94.0 108.1 11.875
C7–H19 98.6 108.1 6.854
C8–H20 118.4 107.7 -4.380
C9–H21 119.3 108.0 -4.171
C10–H22 111.5 108.1 -1.119
C11–H23 121.8 110.2 -3.700
C11–H24 104.3 109.0 2.539
C12–H25 85.4 108.0 25.583
C13–H26 106.4 108.3 1.425

CO[C@](O)(Cc1ccc(N)cc1)[C@H]1CO1:

Energy above the relaxed shape: 1153 zJ

atom x y z Fx Fy Fz
C1 -139.0 -264.7 -293.0 6.001 11.210 -7.368
O2 -86.2 -248.6 -175.0 2.778 -6.185 7.433
C3 -32.3 -140.1 -117.3 -4.802 8.991 -3.069
O4 62.5 -74.4 -202.7 2.300 -3.817 3.451
C5 19.7 -170.9 20.0 2.081 6.633 -1.203
C6 56.7 -28.2 109.7 17.963 -17.985 -23.278
C7 189.5 12.8 81.3 -4.941 7.040 3.600
C8 211.2 140.3 140.5 3.880 -6.413 -4.369
C9 133.2 188.8 240.0 -1.992 0.902 2.115
N10 175.3 300.3 311.4 11.278 -10.610 -3.840
C11 13.9 126.4 269.7 -0.502 -1.904 -1.807
C12 -23.5 4.9 186.6 -17.167 13.725 23.980
C13 -160.9 -29.2 -106.3 7.611 -1.705 -2.670
C14 -130.4 110.4 -106.5 -12.341 1.485 5.059
O15 -169.9 58.0 -224.7 -0.123 -2.150 -2.688
H16 -56.5 -231.1 -379.8 -2.106 -0.949 2.707
H17 -204.9 -185.5 -311.6 -3.429 0.768 -0.865
H18 -155.3 -353.2 -330.3 -2.587 -8.097 -0.937
H19 26.4 -7.0 -255.8 -2.198 1.617 -1.358
H20 -60.0 -208.4 72.0 -2.428 -3.038 2.113
H21 104.3 -228.9 -5.8 1.532 -1.706 1.486
H22 240.2 -16.7 -4.2 1.572 -1.324 -1.728
H23 305.1 175.9 105.8 1.063 2.151 0.656
H24 243.0 350.8 264.8 2.200 2.179 -1.336
H25 105.8 342.9 337.5 -13.782 10.080 5.997
H26 -48.5 167.2 349.5 0.057 -0.628 -0.411
H27 -113.4 -37.4 234.0 0.393 -0.592 -2.181
H28 -247.3 -75.1 -77.7 -3.852 -1.086 1.405
H29 -45.1 151.0 -87.4 9.099 3.077 0.739
H30 -214.2 175.9 -54.6 2.438 -1.669 -1.633

Bond to hydrogen, length, relaxed length, force on H away from its neighbour:
C1–H16 124.4 109.0 -3.542
C1–H17 104.7 109.3 2.893
C1–H18 97.4 108.6 8.148
O4–H19 93.1 96.7 2.798
C5–H20 102.3 109.0 4.080
C5–H21 105.8 109.0 1.798
C7–H22 103.7 108.1 2.570
C8–H23 106.2 108.3 1.446
N10–H24 96.5 100.7 3.330
N10–H25 85.6 100.7 18.036
C11–H26 109.2 108.2 -0.568
C12–H27 110.1 108.3 -1.033
C13–H28 101.9 108.4 4.148
C14–H29 96.4 108.2 9.496
C14–H30 118.3 108.1 -3.366